**Calculated tautomers (gas phase, 298.15 K, ±0.5 kcal/mol)**

| tautomer A | tautomer B | ΔH (A to B) (kcal/mol) | ΔG (A to B) (kcal/mol) | B at equilibrium (%) |
| --- | --- | --- | --- | --- |
| c1onc2c1NCN2 | C1=C2NCN=C2NO1 | 12.2 | 11.9 | <1 |
| COC(=O)CCCCC[N+](=O)[O-] | COC(O)=CCCCC=[N+]([O-])O | 38.9 | 39.7 | <1 |
| COC(=O)CCCCC[N+](=O)[O-] | COC(=O)CCCCC=[N+]([O-])O | 12.5 | 12.7 | <1 |
| COC(=O)CCCCC[N+](=O)[O-] | COC(O)=CCCCC[N+](=O)[O-] | 25.6 | 25.4 | <1 |
| CCc1ccc(C=O)o1 | CC=c1ccc(=CO)o1 | 17.4 | 17.5 | <1 |
| CCc1ccc(C=O)o1 | CC=C1C=CC(C=O)O1 | 17.5 | 16.8 | <1 |
| NC(=O)C1CCCCO1 | N=C(O)C1CCCCO1 | 12.6 | 13.0 | <1 |
| NC(=O)C1CCCCO1 | NC(O)=C1CCCCO1 | 25.3 | 25.1 | <1 |
| C=C(C)C(=S)Cc1ccc(N)cc1 | C=C(C)C(S)=Cc1ccc(N)cc1 | 0.7 | 0.0 | 48 |
| CC(=O)NC1CCCCC1Br | C=C(O)NC1CCCCC1Br | 25.9 | 26.7 | <1 |
| CC(=O)NC1CCCCC1Br | CC(O)=NC1CCCCC1Br | 12.9 | 13.0 | <1 |
| CSC1COC(=O)C1B(O)O | CSC1COC(O)=C1B(O)O | 11.7 | 11.4 | <1 |